**Bond dissociation enthalpies of O=CC1CCCC1CO (calculated, isolated molecules, 298.15 K, from a machine-learned potential, ±0.5 kcal/mol)**

bond: radicals formed, bond dissociation enthalpy (kcal/mol)
C-C: [CH]=O + OCC1[CH]CCC1, 82.3
C-C: O=CC1[CH]CCC1 + [CH2]O, 85.1
C-O: [CH2]C1CCCC1C=O + [OH], 96.1
C-H: O=[C]C1CCCC1CO + [H], 90.0
C-H: O=C[C]1CCCC1CO + [H], 84.6
C-H: O=CC1[CH]CCC1CO + [H], 98.4
C-H: O=CC1C[CH]CC1CO + [H], 97.4
C-H: O=CC1CC[CH]C1CO + [H], 98.6
C-H: O=CC1CCC[C]1CO + [H], 95.5
C-H: O=CC1CCCC1[CH]O + [H], 93.5
O-H: [O]CC1CCCC1C=O + [H], 105.8